## Calculated reaction enthalpies from bond strengths (isolated molecules, 298.15 K, bond dissociation enthalpies in kcal/mol, ±0.5 kcal/mol)

COC=CCCN + methane (C) → methylamine (CN) + CCC=COC: ΔH 5.4 kcal/mol
  broken: N-C in COC=CCCN 86.4, C-H in methane (C) 104.7
  formed: N-C in methylamine (CN) 84.2, C-H in CCC=COC 101.5